Isomers (calculated, isolated molecules, 298.15 K):

C9H15F3O3 (±1 kJ/mol):

isomer	enthalpy above the lowest of these (kJ/mol)
COCC[C@@H]1CC[C@@H](OC(F)(F)F)[C@@H]1O	0.0
COCC[C@@H]1CC[C@H](OC(F)(F)F)[C@H]1O	0.3
COCC[C@@H]1CC[C@H](OC(F)(F)F)[C@@H]1O	6.2
COCC[C@@H]1CC[C@@H](OC(F)(F)F)[C@H]1O	8.2

C13H16BN3O3 (±4 kJ/mol):

isomer	enthalpy above the lowest of these (kJ/mol)
CC(C)(C)c1cc2c(B(O)OC(N)=O)nccc2cn1	0.0
OB(O)c1nc(OC2CCCCC2)cc2ncncc12	56.7

C13H19F5O2S (±4 kJ/mol):

isomer	enthalpy above the lowest of these (kJ/mol)
COCO[C@@H]1C[C@@H](C(F)(F)F)S[C@@]2(C(F)F)CCCC[C@H]12	0.0
CC[C@@H]1CS[C@H]2COC[C@@](CC)(C(F)F)[C@@]12OC(F)(F)F	17.6

C9H15FO (±0.9 kJ/mol):

isomer	enthalpy above the lowest of these (kJ/mol)
CC(C)(C)/C=C/C(=O)CCF	0.0
CC(C)(C)/C=C\C(=O)CCF	23.9

C9H15F3O2Si (±1 kJ/mol):

isomer	enthalpy above the lowest of these (kJ/mol)
C=CO[C@@H](/C=C/[Si](C)(C)C)OC(F)(F)F	0.0
C=CO[C@@H](/C=C\[Si](C)(C)C)OC(F)(F)F	6.7

C9H13P (±0.8 kJ/mol):

isomer	enthalpy above the lowest of these (kJ/mol)
CC#C/C=C/C=C/P(C)C	0.0
CC#C/C=C\C=C/P(C)C	3.2
CC#C/C=C/C=C\P(C)C	3.8
CC#C/C=C\C=C\P(C)C	5.0

C11H19N3O3 (±1.1 kJ/mol):

isomer	enthalpy above the lowest of these (kJ/mol)
N[C@@H]1COCC[C@@H]2[C@@H]1C[C@@H]1NC[C@H]([N+](=O)[O-])[C@@H]21	0.0
N[C@@H]1COCC[C@@H]2[C@H]1C[C@H]1NC[C@@H]([N+](=O)[O-])[C@H]21	7.3
N[C@@H]1COCC[C@@H]2[C@@H]1C[C@H]1NC[C@@H]([N+](=O)[O-])[C@H]21	9.1
N[C@@H]1COCC[C@@H]2[C@H]1C[C@H]1NC[C@H]([N+](=O)[O-])[C@H]21	13.3

C7H9BrO2 (±0.8 kJ/mol):

isomer	enthalpy above the lowest of these (kJ/mol)
O=C(/C=C(\O)Br)CC1CC1	0.0
O=C(/C=C(/O)Br)CC1CC1	48.6